**Enthalpies of isomers of C13H24N2OS (computed, isolated molecules, 298.15 K, ±3 kJ/mol)**

isomer: ΔH relative to the lowest isomer listed (kJ/mol)
C=C(C(C)C)N1CC[C@H](O[C@@H]2C[C@@H](N)C2)SC1: 102.5
CN([C@H]1CCO[C@@H]1S)[C@@H]1CC[C@@H]2CCCN[C@@H]21: 7.1
C1CCC(NC[C@]23CCOC[C@@H]2NCSC3)C1: 3.3
CC(C)[C@]1(C)CN[C@H](/C=N/[C@@H]2CCCS2)OC1: 0.0